Conformers, computed (gas phase, atoms numbered as in the SMILES, hydrogens last, machine-learned potential, ±0.1 kcal/mol):

**CSC(O)(O)C[Si](C)(C)C**

conformer	shape	relative energy (kcal/mol)
1	C1-S2-C3-O4 -60°; S2-C3-O4-H14 -52°; S2-C3-O5-H15 -175°; S2-C3-C6-Si7 -172°; C3-C6-Si7-C8 80°	0.00
2	C1-S2-C3-O4 178°; S2-C3-O4-H14 -179°; S2-C3-O5-H15 53°; S2-C3-C6-Si7 -53°; C3-C6-Si7-C8 84°	0.34
3	C1-S2-C3-O4 177°; S2-C3-O4-H14 -53°; S2-C3-O5-H15 47°; S2-C3-C6-Si7 -53°; C3-C6-Si7-C8 -157°	0.39
4	C1-S2-C3-O4 53°; S2-C3-O4-H14 -86°; S2-C3-O5-H15 -45°; S2-C3-C6-Si7 -70°; C3-C6-Si7-C8 72°	1.25

**C=CC(=O)CF**

conformer	shape	relative energy (kcal/mol)
1	C1-C2-C3-O4 0°; C2-C3-C5-F6 1°	0.00
2	C1-C2-C3-O4 168°; C2-C3-C5-F6 -36°	1.14
3	C1-C2-C3-O4 1°; C2-C3-C5-F6 180°	1.58
4	C1-C2-C3-O4 179°; C2-C3-C5-F6 180°	1.75

**CS(=O)(=O)N1CC[C@@H](C=O)C1**

conformer	shape	relative energy (kcal/mol)
1	C1-S2-N5-C6 -73°; C7-C8-C9-O10 108°	0.00
2	C1-S2-N5-C6 -72°; C7-C8-C9-O10 4°	1.07
3	C1-S2-N5-C6 -74°; C7-C8-C9-O10 111°	2.47
4	C1-S2-N5-C6 -73°; C7-C8-C9-O10 5°	2.59
5	C1-S2-N5-C6 75°; C7-C8-C9-O10 119°	2.89

**CN(c1ccccc1)c1cc2ccccc2c2ncncc12**

conformer	shape	relative energy (kcal/mol)
1	C1-N2-C3-C4 -65°; C1-N2-C9-C10 -16°	0.00
2	C1-N2-C3-C4 174°; C1-N2-C9-C10 103°	0.34
3	C1-N2-C3-C4 6°; C1-N2-C9-C10 -91°	0.69

**C=C(C)[C@@H]1C=CCC[C@H]1[Si](C)(C)C**

conformer	shape	relative energy (kcal/mol)
1	C1-C2-C4-C5 -110°; C8-C9-Si10-C11 -160°	0.00
2	C1-C2-C4-C5 25°; C8-C9-Si10-C11 -159°	0.47
3	C1-C2-C4-C5 -114°; C8-C9-Si10-C11 82°	1.53
4	C1-C2-C4-C5 74°; C8-C9-Si10-C11 -170°	2.17

**CS[C@@H]1C[C@@H](NO)[C@@H](S(=O)(=O)Nc2ccccc2)[C@@H]1S(C)(=O)=O**

conformer	shape	relative energy (kcal/mol)
1	C1-S2-C3-C4 -160°; C4-C5-N6-O7 -70°; C5-N6-O7-H32 130°; C5-C8-S9-O10 -26°; C8-S9-N12-C13 57°; hydrogen bond N6-H···O10 2.17 Å; hydrogen bond N12-H···O22 2.10 Å	0.00
2	C1-S2-C3-C4 -75°; C4-C5-N6-O7 45°; C5-N6-O7-H32 99°; C5-C8-S9-O10 -163°; C8-S9-N12-C13 -59°; hydrogen bond O7-H···O11 1.90 Å	1.54
3	C1-S2-C3-C4 43°; C4-C5-N6-O7 -60°; C5-N6-O7-H32 -128°; C5-C8-S9-O10 -173°; C8-S9-N12-C13 -57°	2.98
4	C1-S2-C3-C4 -173°; C4-C5-N6-O7 -147°; C5-N6-O7-H32 -87°; C5-C8-S9-O10 179°; C8-S9-N12-C13 164°; hydrogen bond O7-H···O11 1.90 Å	3.40
5	C1-S2-C3-C4 -160°; C4-C5-N6-O7 -63°; C5-N6-O7-H32 -124°; C5-C8-S9-O10 153°; C8-S9-N12-C13 71°; hydrogen bond N6-H···O11 2.22 Å	5.55